Relaxed molecules, calculated positions (Å). Atoms in the order of the SMILES, hydrogens last

21
C6H8BNO5
C 2.369 -1.427 -0.096
C 1.251 -0.487 0.228
O 1.267 0.290 1.155
C 0.049 -0.500 -0.723
C 0.426 0.490 -1.824
O 1.221 0.332 -2.714
N -0.270 1.656 -1.561
C -1.165 1.553 -0.511
O -1.807 2.475 -0.062
C -1.194 0.109 -0.075
B -1.385 -0.083 1.492
O -1.116 -1.321 1.991
O -1.907 0.883 2.279
H 2.030 -2.446 0.103
H 2.611 -1.360 -1.156
H 3.237 -1.204 0.516
H -0.087 -1.489 -1.151
H -0.102 2.515 -2.058
H -2.085 -0.316 -0.551
H -1.280 -1.366 2.936
H -2.065 1.695 1.781

Bonds of each atom but hydrogen, with their lengths:
C1: C2 1.496, H14 1.092, H15 1.089, H16 1.085
C2: C1 1.496, O3 1.210, C4 1.533
O3: C2 1.210
C4: C2 1.533, C5 1.528, C10 1.528, H17 1.086
C5: C4 1.528, O6 1.204, N7 1.383
O6: C5 1.204
N7: C5 1.383, C8 1.384, H18 1.007
C8: N7 1.384, O9 1.210, C10 1.509
O9: C8 1.210
C10: C4 1.528, C8 1.509, B11 1.590, H19 1.096
B11: C10 1.590, O12 1.362, O13 1.351
O12: B11 1.362, H20 0.960
O13: B11 1.351, H21 0.966

Double bonds: C2=O3, C5=O6, C8=O9

SMILES: CC(=O)[C@@H]1C(=O)NC(=O)[C@@H]1B(O)O

17
C7H7BrOS
O -3.014 0.848 0.946
C -2.817 0.523 -0.376
Br -3.234 2.098 -1.554
C -1.418 0.121 -0.634
C -0.466 0.138 0.306
C 0.919 -0.238 0.104
C 1.901 -0.271 1.063
C 3.162 -0.679 0.557
C 3.119 -0.948 -0.781
S 1.553 -0.707 -1.430
H -3.934 1.095 1.066
H -3.534 -0.206 -0.747
H -1.206 -0.185 -1.652
H -0.725 0.455 1.308
H 1.714 -0.009 2.093
H 4.057 -0.766 1.153
H 3.923 -1.271 -1.421

Bonds of each atom but hydrogen, with their lengths:
O1: C2 1.376, H11 0.960
C2: O1 1.376, Br3 2.011, C4 1.478, H12 1.088
Br3: C2 2.011
C4: C2 1.478, C5 1.338, H13 1.084
C5: C4 1.338, C6 1.449, H14 1.082
C6: C5 1.449, C7 1.373, S10 1.725
C7: C6 1.373, C8 1.419, H15 1.079
C8: C7 1.419, C9 1.365, H16 1.079
C9: C8 1.365, S10 1.712, H17 1.077
S10: C6 1.725, C9 1.712

Double bond: C4=C5
Aromatic bonds: C6:C7, C6:S10, C7:C8, C8:C9, C9:S10

C2 [C@@H]: H12, Br3, C4 clockwise seen from O1
C4=C5 E: C2 and C6 on opposite sides

SMILES: O[C@@H](Br)/C=C/c1cccs1

19
C5H9NO3S
C -1.439 -1.917 2.259
O -0.870 -2.026 0.946
C -0.736 -0.872 0.298
O -1.097 0.195 0.747
C -0.051 -1.036 -1.027
S 1.729 -0.746 -0.863
C 1.778 0.980 -0.316
C 1.231 1.950 -1.347
N -0.089 2.227 -1.202
O 1.925 2.425 -2.224
H -0.806 -1.299 2.889
H -2.431 -1.475 2.202
H -1.488 -2.930 2.636
H -0.481 -0.349 -1.751
H -0.140 -2.060 -1.381
H 1.272 1.078 0.643
H 2.837 1.187 -0.194
H -0.512 2.869 -1.847
H -0.635 1.796 -0.472

Bonds of each atom but hydrogen, with their lengths:
C1: O2 1.435, H11 1.086, H12 1.088, H13 1.082
O2: C1 1.435, C3 1.330
C3: O2 1.330, O4 1.213, C5 1.501
O4: C3 1.213
C5: C3 1.501, S6 1.811, H14 1.087, H15 1.087
S6: C5 1.811, C7 1.811
C7: S6 1.811, C8 1.518, H16 1.089, H17 1.086
C8: C7 1.518, N9 1.357, O10 1.215
N9: C8 1.357, H18 1.004, H19 1.008
O10: C8 1.215

Double bonds: C3=O4, C8=O10

SMILES: COC(=O)CSCC(N)=O

20
C6H9F3OS
C -1.017 -1.686 2.328
C -0.420 -2.183 1.247
C -0.424 -1.520 -0.096
C 0.986 -1.091 -0.490
S 1.118 -0.330 -2.125
C 0.261 1.196 -1.812
O 1.014 2.001 -0.880
C 0.270 2.818 -0.126
F -0.487 3.646 -0.855
F 1.073 3.540 0.631
F -0.570 2.149 0.678
H -0.973 -2.193 3.281
H -1.569 -0.757 2.283
H 0.131 -3.116 1.325
H -0.811 -2.199 -0.858
H -1.085 -0.653 -0.061
H 1.648 -1.957 -0.538
H 1.403 -0.402 0.243
H 0.186 1.724 -2.760
H -0.734 1.016 -1.412

Bonds of each atom but hydrogen, with their lengths:
C1: C2 1.331, H12 1.080, H13 1.082
C2: C1 1.331, C3 1.498, H14 1.086
C3: C2 1.498, C4 1.526, H15 1.092, H16 1.091
C4: C3 1.526, S5 1.808, H17 1.091, H18 1.089
S5: C4 1.808, C6 1.778
C6: S5 1.778, O7 1.443, H19 1.088, H20 1.087
O7: C6 1.443, C8 1.338
C8: O7 1.338, F9 1.338, F10 1.319, F11 1.341
F9: C8 1.338
F10: C8 1.319
F11: C8 1.341

Double bond: C1=C2

SMILES: C=CCCSCOC(F)(F)F

17
C5H9NO2
C -0.978 -1.232 1.672
O -0.311 0.001 1.909
C 0.972 0.024 1.378
O 0.990 -0.036 -0.026
C 0.402 1.096 -0.630
C 0.201 0.768 -2.098
C -0.755 -0.325 -2.269
N -1.525 -1.181 -2.379
H -1.925 -1.179 2.196
H -0.389 -2.065 2.067
H -1.153 -1.392 0.609
H 1.552 -0.842 1.704
H 1.426 0.952 1.731
H -0.554 1.328 -0.157
H 1.062 1.964 -0.534
H 1.151 0.475 -2.542
H -0.169 1.644 -2.631

Bonds of each atom but hydrogen, with their lengths:
C1: O2 1.422, H9 1.084, H10 1.094, H11 1.089
O2: C1 1.422, C3 1.389
C3: O2 1.389, O4 1.405, H12 1.092, H13 1.092
O4: C3 1.405, C5 1.411
C5: O4 1.411, C6 1.518, H14 1.092, H15 1.095
C6: C5 1.518, C7 1.462, H16 1.089, H17 1.090
C7: C6 1.462, N8 1.157
N8: C7 1.157

Triple bond: C7#N8

SMILES: COCOCCC#N

20
C7H11FO
C 1.446 -0.579 -2.366
C 0.463 -0.539 -1.463
C -0.365 -1.735 -1.099
C 0.133 0.758 -0.758
O -1.212 1.149 -1.012
C 0.326 0.638 0.722
C -0.638 0.816 1.619
C -0.441 0.687 3.089
F 0.866 0.353 3.399
H 1.704 -1.495 -2.878
H 2.020 0.306 -2.604
H -1.425 -1.523 -1.244
H -0.233 -1.986 -0.047
H -0.091 -2.596 -1.703
H 0.819 1.527 -1.130
H -1.308 1.234 -1.962
H 1.326 0.378 1.045
H -1.639 1.076 1.294
H -0.669 1.626 3.597
H -1.085 -0.092 3.501

Bonds of each atom but hydrogen, with their lengths:
C1: C2 1.335, H10 1.081, H11 1.081
C2: C1 1.335, C3 1.499, C4 1.513
C3: C2 1.499, H12 1.091, H13 1.090, H14 1.087
C4: C2 1.513, O5 1.424, C6 1.497, H15 1.096
O5: C4 1.424, H16 0.959
C6: C4 1.497, C7 1.329, H17 1.083
C7: C6 1.329, C8 1.489, H18 1.084
C8: C7 1.489, F9 1.384, H19 1.092, H20 1.091
F9: C8 1.384

Double bonds: C1=C2, C6=C7

C4 [C@@H]: H15, O5, C6 clockwise seen from C2
C6=C7 E: C4 and C8 on opposite sides

SMILES: C=C(C)[C@@H](O)/C=C/CF

34
C14H17F3
C -2.651 1.405 -0.267
C -1.444 2.262 0.108
C -1.786 3.128 1.320
C -1.093 3.174 -1.066
C -0.307 1.334 0.501
C 1.140 1.691 0.383
C 0.555 0.618 -0.511
C 0.904 -0.808 -0.325
C 0.917 -1.664 -1.427
C 1.221 -3.012 -1.287
C 1.516 -3.524 -0.030
C 1.883 -4.966 0.132
F 1.376 -5.728 -0.842
F 3.213 -5.150 0.113
F 1.447 -5.464 1.296
C 1.513 -2.685 1.080
C 1.209 -1.341 0.931
H -2.424 0.771 -1.126
H -3.507 2.032 -0.521
H -2.940 0.757 0.562
H -0.936 3.751 1.601
H -2.631 3.782 1.102
H -2.051 2.508 2.177
H -0.260 3.835 -0.829
H -0.842 2.607 -1.963
H -1.952 3.800 -1.305
H -0.553 0.721 1.362
H 1.405 2.624 -0.093
H 1.815 1.371 1.162
H 0.412 0.904 -1.544
H 0.681 -1.271 -2.407
H 1.222 -3.664 -2.149
H 1.739 -3.086 2.058
H 1.208 -0.705 1.806

Bonds of each atom but hydrogen, with their lengths:
C1: C2 1.527, H18 1.091, H19 1.091, H20 1.091
C2: C1 1.527, C3 1.528, C4 1.527, C5 1.519
C3: C2 1.528, H21 1.091, H22 1.091, H23 1.090
C4: C2 1.527, H24 1.089, H25 1.090, H26 1.089
C5: C2 1.519, C6 1.495, C7 1.510, H27 1.085
C6: C5 1.495, C7 1.514, H28 1.080, H29 1.079
C7: C5 1.510, C6 1.514, C8 1.480, H30 1.081
C8: C7 1.480, C9 1.395, C17 1.398
C9: C8 1.395, C10 1.389, H31 1.082
C10: C9 1.389, C11 1.389, H32 1.081
C11: C10 1.389, C12 1.497, C16 1.391
C12: C11 1.497, F13 1.337, F14 1.343, F15 1.339
F13: C12 1.337
F14: C12 1.343
F15: C12 1.339
C16: C11 1.391, C17 1.386, H33 1.081
C17: C8 1.398, C16 1.386, H34 1.082

Aromatic bonds: C8:C9, C8:C17, C9:C10, C10:C11, C11:C16, C16:C17

SMILES: CC(C)(C)[C@@H]1C[C@H]1c1ccc(C(F)(F)F)cc1

21
C9H9ClO2
C -1.620 2.169 -3.164
C -1.461 1.534 -1.817
O -2.247 1.581 -0.914
O -0.273 0.865 -1.759
C 0.048 0.201 -0.580
C 0.347 -1.147 -0.677
C 0.742 -1.837 0.462
C 0.834 -1.185 1.688
C 1.264 -1.929 2.909
Cl 3.045 -1.823 3.150
C 0.532 0.175 1.759
C 0.140 0.877 0.629
H -2.530 2.756 -3.180
H -0.757 2.794 -3.381
H -1.664 1.392 -3.924
H 0.268 -1.640 -1.635
H 0.982 -2.890 0.395
H 0.815 -1.521 3.809
H 1.033 -2.987 2.836
H 0.606 0.690 2.707
H -0.104 1.926 0.683

Bonds of each atom but hydrogen, with their lengths:
C1: C2 1.498, H13 1.083, H14 1.087, H15 1.088
C2: C1 1.498, O3 1.198, O4 1.365
O3: C2 1.198
O4: C2 1.365, C5 1.391
C5: O4 1.391, C6 1.384, C12 1.388
C6: C5 1.384, C7 1.389, H16 1.080
C7: C6 1.389, C8 1.392, H17 1.082
C8: C7 1.392, C9 1.493, C11 1.395
C9: C8 1.493, Cl10 1.800, H18 1.085, H19 1.085
Cl10: C9 1.800
C11: C8 1.395, C12 1.387, H20 1.081
C12: C5 1.388, C11 1.387, H21 1.078

Double bond: C2=O3
Aromatic bonds: C5:C6, C5:C12, C6:C7, C7:C8, C8:C11, C11:C12

SMILES: CC(=O)Oc1ccc(CCl)cc1